Conformers of CN[C@@H]1C[C@H](CN)c2ncnnc2[C@H]1CSc1ccncc1, calculated (isolated molecules, atoms numbered as in the SMILES, hydrogens last, ±0.1 kcal/mol)

conformer	shape	ΔE (kcal/mol)
1	C1-N2-C3-C4 -70°; C4-C5-C6-N7 -65°; C5-C6-N7-H33 162°; C13-C14-C15-S16 62°; C14-C15-S16-C17 -84°	0.00
2	C1-N2-C3-C4 -74°; C4-C5-C6-N7 -69°; C5-C6-N7-H33 -83°; C13-C14-C15-S16 63°; C14-C15-S16-C17 88°	0.71
3	C1-N2-C3-C4 46°; C4-C5-C6-N7 -65°; C5-C6-N7-H33 162°; C13-C14-C15-S16 62°; C14-C15-S16-C17 -85°	1.13
4	C1-N2-C3-C4 -72°; C4-C5-C6-N7 -66°; C5-C6-N7-H33 55°; C13-C14-C15-S16 88°; C14-C15-S16-C17 -59°	1.35
5	C1-N2-C3-C4 -74°; C4-C5-C6-N7 62°; C5-C6-N7-H33 -167°; C13-C14-C15-S16 64°; C14-C15-S16-C17 89°	1.74